Relaxed molecules: calculated positions (Å); atoms in the order of the SMILES, hydrogens last

Positions:
C1 0.597 4.386 0.223
O2 0.100 3.087 -0.012
C3 0.432 2.629 -1.302
C4 -0.267 1.317 -1.531
C5 -1.789 1.338 -1.306
O6 -2.711 1.978 -1.730
N7 -1.692 0.340 -0.367
C8 -0.238 0.278 -0.395
O9 0.300 -0.944 -0.824
C10 0.289 -1.975 0.073
C11 0.854 -3.170 -0.374
C12 0.884 -4.273 0.462
C13 0.357 -4.201 1.750
C14 -0.201 -3.010 2.187
C15 -0.243 -1.890 1.356
H16 1.686 4.413 0.134
H17 0.313 4.663 1.233
H18 0.166 5.101 -0.482
H19 0.101 3.348 -2.061
H20 1.519 2.512 -1.395
H21 0.012 0.874 -2.485
H22 -2.370 -0.025 0.280
H23 0.238 0.608 0.527
H24 1.257 -3.208 -1.375
H25 1.322 -5.195 0.106
H26 0.380 -5.064 2.399
H27 -0.614 -2.939 3.184
H28 -0.681 -0.975 1.726

Bonds of each atom but hydrogen, with their lengths:
C1: O2 1.411, H16 1.093, H17 1.085, H18 1.093
O2: C1 1.411, C3 1.409
C3: O2 1.409, C4 1.504, H19 1.097, H20 1.097
C4: C3 1.504, C5 1.539, C8 1.540, H21 1.088
C5: C4 1.539, O6 1.200, N7 1.374
O6: C5 1.200
N7: C5 1.374, C8 1.456, H22 1.006
C8: C4 1.540, N7 1.456, O9 1.402, H23 1.089
O9: C8 1.402, C10 1.367
C10: O9 1.367, C11 1.395, C15 1.392
C11: C10 1.395, C12 1.384, H24 1.080
C12: C11 1.384, C13 1.394, H25 1.081
C13: C12 1.394, C14 1.386, H26 1.080
C14: C13 1.386, C15 1.395, H27 1.081
C15: C10 1.392, C14 1.395, H28 1.080

Double bond: C5=O6
Aromatic bonds: C10:C11, C10:C15, C11:C12, C12:C13, C13:C14, C14:C15

SMILES: COC[C@@H]1C(=O)N[C@H]1Oc1ccccc1

---

Positions:
C1 1.141 -1.613 2.071
C2 2.179 -1.479 1.214
O3 1.763 -0.913 0.045
C4 0.426 -0.686 0.176
C5 -0.238 -0.052 -0.994
C6 0.111 1.436 -1.164
O7 -0.950 2.086 -0.486
C8 -2.062 1.310 -0.818
O9 -1.644 -0.043 -0.775
C10 -0.011 -1.093 1.392
H11 1.184 -2.031 3.061
H12 3.223 -1.720 1.271
H13 -0.002 -0.613 -1.901
H14 1.050 1.716 -0.702
H15 0.112 1.713 -2.223
H16 -2.846 1.468 -0.083
H17 -2.413 1.552 -1.829
H18 -1.023 -1.034 1.746

Bonds of each atom but hydrogen, with their lengths:
C1: C2 1.353, C10 1.435, H11 1.075
C2: C1 1.353, O3 1.364, H12 1.073
O3: C2 1.364, C4 1.362
C4: O3 1.362, C5 1.487, C10 1.355
C5: C4 1.487, C6 1.538, O9 1.423, H13 1.092
C6: C5 1.538, O7 1.417, H14 1.083, H15 1.095
O7: C6 1.417, C8 1.396
C8: O7 1.396, O9 1.417, H16 1.086, H17 1.097
O9: C5 1.423, C8 1.417
C10: C1 1.435, C4 1.355, H18 1.074

Aromatic bonds: C1:C2, C1:C10, C2:O3, O3:C4, C4:C10

SMILES: c1coc([C@@H]2COCO2)c1